**Geometry (computed, gas phase, Å, at the energy minimum)**

31
C12H15NO2S
H -2.984 2.790 -0.022
C 1.065 1.411 1.667
H -1.598 -1.218 1.193
C -1.390 1.317 0.244
C -3.426 1.120 -1.215
H 0.781 -3.461 -3.066
S 2.581 1.681 2.517
H 1.261 3.253 0.662
H 0.150 -4.337 -1.801
H 4.303 0.072 2.550
C -0.602 -2.355 -0.320
H 0.004 1.025 -2.073
C -0.856 0.052 -0.369
H -4.356 1.529 -1.582
O -0.468 2.414 0.095
H 2.698 -0.690 2.400
H 0.854 -1.054 -3.085
O 2.327 1.584 3.974
N 0.628 -3.494 -2.072
H -3.135 0.138 -1.562
C -1.066 -1.176 0.249
H 3.460 0.083 0.971
C -2.676 1.808 -0.359
H -0.768 -3.301 0.179
C -0.167 0.078 -1.579
C 3.338 0.119 2.051
H -1.544 1.161 1.318
C 0.094 -2.326 -1.530
H 0.526 0.501 1.889
C 0.657 2.370 0.827
C 0.309 -1.092 -2.151

Structure: C=C[C@H](O/C=C/[S@](C)=O)c1ccc(N)cc1

31
C12H15NO2S
H 0.095 -0.129 3.340
C 0.065 0.870 -2.059
C -2.284 -0.358 0.320
O 3.203 2.955 -2.907
H 2.125 -2.105 -1.777
H 0.914 -0.999 1.186
H 2.440 2.775 -0.230
C 2.835 1.814 -0.551
H 0.534 2.828 -2.715
N -2.352 0.756 3.838
H -3.345 0.696 3.987
S 2.658 1.699 -2.339
C -0.432 -1.243 -1.154
H 3.898 1.743 -0.332
H -0.440 -3.368 -0.662
C -1.907 0.212 2.636
H -1.266 -1.294 -1.864
H -2.959 -0.417 -0.525
C -0.115 -0.678 1.280
C -0.962 -0.761 0.174
C -2.759 0.121 1.536
H 2.290 0.990 -0.095
C 0.891 1.869 -2.370
H -1.832 0.470 4.650
C 1.468 -2.867 -1.386
O 0.547 -0.333 -1.673
C 0.209 -2.593 -1.054
C -0.575 -0.195 2.493
H -3.790 0.436 1.629
H -1.013 0.976 -2.102
H 1.857 -3.869 -1.275

Structure: C=C[C@H](O/C=C\[S@](C)=O)c1ccc(N)cc1

35
C12H16BN3O3
H 1.149 1.437 2.895
C -1.163 1.426 -2.950
H -4.315 1.947 -3.990
H 0.290 -2.195 3.581
H 1.671 -1.637 -3.449
O -0.520 0.028 5.005
H -0.662 -0.248 2.420
H 2.375 1.243 0.634
N 1.479 0.455 -1.169
C -2.260 2.156 -3.338
H 1.648 -2.238 2.443
O -0.006 -0.824 -0.124
H -0.569 -1.851 -2.361
C 0.394 -0.483 2.265
C 1.226 0.389 3.206
C 0.509 -0.387 -1.299
B 0.775 0.327 4.715
N -2.424 -0.590 -3.268
C -0.142 -0.867 -2.553
H -0.228 1.886 -2.660
H 0.368 -1.295 -4.600
N -3.490 0.119 -3.647
H -0.688 0.047 5.950
H 2.284 0.126 3.105
C 0.724 -0.181 0.846
C -3.410 1.444 -3.678
C 1.628 0.597 0.210
H 0.009 -2.587 1.884
H -2.246 3.235 -3.381
O 1.611 0.597 5.763
C -1.298 0.034 -2.928
C 0.597 -1.970 2.561
H 2.510 0.781 5.495
H 1.307 0.030 -3.887
C 0.867 -0.947 -3.698

Structure: C[C@H](c1cccnn1)c1ncc([C@@H](C)CB(O)O)o1